Isomers (calculated, gas phase, 298.15 K)

**C9H5NO3 (±0.02 eV)**

| isomer | relative enthalpy (eV) |
| --- | --- |
| N#CC(=O)C(=O)Oc1ccccc1 | 1.149 |
| O=C1C=C(c2ccncc2)C(=O)O1 | 0.017 |
| N#Cc1ccc(C(=O)C(=O)O)cc1 | 0.000 |

**C7H12BrNO2 (±0.009 eV)**

| isomer | relative enthalpy (eV) |
| --- | --- |
| COC(=O)[C@H]1CCC[C@@H](Br)N1 | 0.247 |
| COC(=O)[C@H]1CCC[C@H](Br)N1 | 0.000 |

**C4H6ClNO3 (±0.018 eV)**

| isomer | relative enthalpy (eV) |
| --- | --- |
| COC(=O)[C@H](CCl)N=O | 2.909 |
| N[C@H](C=O)C(=O)OCCl | 0.961 |
| N[C@H](Cl)C(=O)OCC=O | 0.837 |
| O=CCNC(=O)OCCl | 0.549 |
| O=CCOC(=O)NCCl | 0.512 |
| N=C(CCl)OCC(=O)O | 0.445 |
| N=C(CC(=O)O)OCCl | 0.428 |
| O=CN(CCl)CC(=O)O | 0.000 |

**C11H19BFN3O6 (±0.014 eV)**

| isomer | relative enthalpy (eV) |
| --- | --- |
| CC(=O)N[C@]1(CF)[C@H](C(=O)O)[C@H](C(N)=O)CC[C@]1(N)B(O)O | 0.402 |
| CC(=O)N[C@]1(CF)[C@H](C(=O)O)[C@H](C(N)=O)CC[C@@]1(N)B(O)O | 0.244 |
| CC(=O)N[C@]1(CF)[C@H](C(=O)O)[C@@H](C(N)=O)CC[C@@]1(N)B(O)O | 0.110 |
| CC(=O)N[C@]1(CF)[C@H](C(=O)O)[C@@H](C(N)=O)CC[C@]1(N)B(O)O | 0.000 |

**C8H6 (±0.016 eV)**

| isomer | relative enthalpy (eV) |
| --- | --- |
| C#CC=C=CCC#C | 0.927 |
| C#CC=C=CC#CC | 0.703 |
| C#CC#CCC#CC | 0.696 |
| C#C/C=C\C=C/C#C | 0.000 |

**C9H13NO3 (±0.01 eV)**

| isomer | relative enthalpy (eV) |
| --- | --- |
| COC(=O)CC(=O)/N=C\C1CCC1 | 0.025 |
| COC(=O)CC(=O)/N=C/C1CCC1 | 0.000 |